## Computed bond dissociation enthalpies of c1ncc2c(n1)NC2 (gas phase, 298.15 K, ±0.02 eV)

bond	radicals formed	bond dissociation enthalpy (eV)
C-H	[c]1ncc2c(n1)NC2 + hydrogen atom ([H])	4.693
C-H	[c]1ncnc2c1CN2 + hydrogen atom ([H])	4.648
N-H	c1ncc2c(n1)[N]C2 + hydrogen atom ([H])	4.189
C-H	[CH]1Nc2ncncc21 + hydrogen atom ([H])	4.064